Isomers of C10H16O2S (calculated, gas phase, 298.15 K, ±0.01 eV)

isomer: relative enthalpy (eV)
CC(=O)[C@]12C[C@H]1SCC[C@H]2CCO: 0.000
CC(=O)[C@]12C[C@H]1SCC[C@@H]2CCO: 0.133
CC(=O)[C@]12C[C@@H]1SCC[C@H]2CCO: 1.255